## Enthalpies of isomers of C9H11F3 (computed, gas phase, 298.15 K, machine-learned potential, ±0.2 kcal/mol)

isomer: relative enthalpy (kcal/mol)
C#CC[C@H]1CC[C@H](C(F)(F)F)C1: 0.1
C#CC[C@H]1CC[C@@H](C(F)(F)F)C1: 0.0